**Computed geometry (isolated molecules, Å, at the energy minimum)**

26
C7H13NO4S
H -0.5829 -3.3728 -0.0949
O 2.9014 3.1413 -1.3180
H -2.5773 -1.7396 -1.8728
C 0.2582 -0.7286 1.6980
C -2.5491 -1.5343 -0.8036
C 2.6180 1.5139 0.6362
O 1.4723 1.1425 -1.7024
H 0.1035 3.5876 -1.1919
H 0.8462 3.8738 0.4062
C -0.2349 -2.4939 -0.6408
H -1.7288 -0.0842 1.3491
O 0.7786 0.3875 1.0467
H -2.9788 -2.3939 -0.2860
O 0.8591 -1.3612 2.5052
N 2.0868 0.6765 1.4337
H -0.2575 -2.7241 -1.7049
H -1.5396 -1.8029 1.7281
C -1.1216 -0.9721 1.1617
H 3.6317 1.8269 0.8489
H -0.7154 -0.4268 -0.8710
H -3.1847 -0.6706 -0.6075
H 0.8035 -2.3135 -0.3627
S 1.9158 2.2098 -0.8614
H -0.1992 2.4317 0.1438
C -1.1196 -1.2912 -0.3400
C 0.5141 3.1180 -0.2998
SMILES: CC(C)CC(=O)O/N=C\S(C)(=O)=O